## Electron affinities of radicals (calculated, isolated molecules, 298.15 K, ±2 kJ/mol)

radical: anion | electron affinity (kJ/mol)
- CSCC([O])[Si](C)(C)C: CSCC([O-])[Si](C)(C)C | 178.7
- C#CCOC(=O)c1cccc(C[O])c1: C#CCOC(=O)c1cccc(C[O-])c1 | 229.5
- [O]c1ccc2ccc([N+](=O)[O-])nc2c1: O=[N+]([O-])c1ccc2ccc([O-])cc2n1 | 308.5
- [C]#CCOC(=O)c1cccc(CO)c1: [C-]#CCOC(=O)c1cccc(CO)c1 | 330.9